Computed effects of one substituent (gas phase, 298.15 K, ±2 kJ/mol)

Bond dissociation enthalpy

{"substituent": "aminomethyl", "molecule": "NCC(F)NC(=O)c1ccccc1", "product": "NCC(F)NC(=O)c1c[c]ccc1 + [H]", "bond_dissociation_enthalpy_kj_per_mol": 472}
{"substituent": "acetamido", "molecule": "CC(=O)NC(F)NC(=O)c1ccccc1", "product": "CC(=O)NC(F)NC(=O)c1c[c]ccc1 + [H]", "bond_dissociation_enthalpy_kj_per_mol": 472}
{"substituent": "methyl", "molecule": "CC(F)NC(=O)c1ccccc1", "product": "CC(F)NC(=O)c1c[c]ccc1 + [H]", "bond_dissociation_enthalpy_kj_per_mol": 472}
{"substituent": "dimethylamino", "molecule": "CN(C)C(F)NC(=O)c1ccccc1", "product": "CN(C)C(F)NC(=O)c1c[c]ccc1 + [H]", "bond_dissociation_enthalpy_kj_per_mol": 472}
{"substituent": "phenyl", "molecule": "O=C(NC(F)c1ccccc1)c1ccccc1", "product": "O=C(NC(F)c1ccccc1)c1c[c]ccc1 + [H]", "bond_dissociation_enthalpy_kj_per_mol": 473}
{"substituent": "isopropyl", "molecule": "CC(C)C(F)NC(=O)c1ccccc1", "product": "CC(C)C(F)NC(=O)c1c[c]ccc1 + [H]", "bond_dissociation_enthalpy_kj_per_mol": 473}
{"substituent": "acetyl", "molecule": "CC(=O)C(F)NC(=O)c1ccccc1", "product": "CC(=O)C(F)NC(=O)c1c[c]ccc1 + [H]", "bond_dissociation_enthalpy_kj_per_mol": 473}
{"substituent": "amino", "molecule": "NC(F)NC(=O)c1ccccc1", "product": "NC(F)NC(=O)c1c[c]ccc1 + [H]", "bond_dissociation_enthalpy_kj_per_mol": 473}
{"substituent": "acetoxy", "molecule": "CC(=O)OC(F)NC(=O)c1ccccc1", "product": "CC(=O)OC(F)NC(=O)c1c[c]ccc1 + [H]", "bond_dissociation_enthalpy_kj_per_mol": 473}
{"substituent": "vinyl", "molecule": "C=CC(F)NC(=O)c1ccccc1", "product": "C=CC(F)NC(=O)c1c[c]ccc1 + [H]", "bond_dissociation_enthalpy_kj_per_mol": 473}
{"substituent": "mercapto", "molecule": "O=C(NC(F)S)c1ccccc1", "product": "O=C(NC(F)S)c1c[c]ccc1 + [H]", "bond_dissociation_enthalpy_kj_per_mol": 473}
{"substituent": "carboxy", "molecule": "O=C(NC(F)C(=O)O)c1ccccc1", "product": "O=C(NC(F)C(=O)O)c1c[c]ccc1 + [H]", "bond_dissociation_enthalpy_kj_per_mol": 473}
{"substituent": "formyl", "molecule": "O=CC(F)NC(=O)c1ccccc1", "product": "O=CC(F)NC(=O)c1c[c]ccc1 + [H]", "bond_dissociation_enthalpy_kj_per_mol": 473}
{"substituent": "chloro", "molecule": "O=C(NC(F)Cl)c1ccccc1", "product": "O=C(NC(F)Cl)c1c[c]ccc1 + [H]", "bond_dissociation_enthalpy_kj_per_mol": 473}
{"substituent": "fluoro", "molecule": "O=C(NC(F)F)c1ccccc1", "product": "O=C(NC(F)F)c1c[c]ccc1 + [H]", "bond_dissociation_enthalpy_kj_per_mol": 473}
{"substituent": "bromo", "molecule": "O=C(NC(F)Br)c1ccccc1", "product": "O=C(NC(F)Br)c1c[c]ccc1 + [H]", "bond_dissociation_enthalpy_kj_per_mol": 473}
{"substituent": "trifluoromethyl", "molecule": "O=C(NC(F)C(F)(F)F)c1ccccc1", "product": "O=C(NC(F)C(F)(F)F)c1c[c]ccc1 + [H]", "bond_dissociation_enthalpy_kj_per_mol": 473}
{"substituent": "nitro", "molecule": "O=C(NC(F)[N+](=O)[O-])c1ccccc1", "product": "O=C(NC(F)[N+](=O)[O-])c1c[c]ccc1 + [H]", "bond_dissociation_enthalpy_kj_per_mol": 474}
{"substituent": "methylsulfonyl", "molecule": "CS(=O)(=O)C(F)NC(=O)c1ccccc1", "product": "CS(=O)(=O)C(F)NC(=O)c1c[c]ccc1 + [H]", "bond_dissociation_enthalpy_kj_per_mol": 474}
{"substituent": "hydroxy", "molecule": "O=C(NC(O)F)c1ccccc1", "product": "O=C(NC(O)F)c1c[c]ccc1 + [H]", "bond_dissociation_enthalpy_kj_per_mol": 474}

{"substituent": "methylthio", "molecule": "CSc1ccc(Br)o1", "product": "CSc1c[c]c(Br)o1 + [H]", "bond_dissociation_enthalpy_kj_per_mol": 499}
{"substituent": "benzyl", "molecule": "Brc1ccc(Cc2ccccc2)o1", "product": "Brc1[c]cc(Cc2ccccc2)o1 + [H]", "bond_dissociation_enthalpy_kj_per_mol": 503}
{"substituent": "dimethylamino", "molecule": "CN(C)c1ccc(Br)o1", "product": "CN(C)c1c[c]c(Br)o1 + [H]", "bond_dissociation_enthalpy_kj_per_mol": 504}
{"substituent": "isopropyl", "molecule": "CC(C)c1ccc(Br)o1", "product": "CC(C)c1c[c]c(Br)o1 + [H]", "bond_dissociation_enthalpy_kj_per_mol": 504}
{"substituent": "amino", "molecule": "Nc1ccc(Br)o1", "product": "Nc1c[c]c(Br)o1 + [H]", "bond_dissociation_enthalpy_kj_per_mol": 505}
{"substituent": "tert-butyl", "molecule": "CC(C)(C)c1ccc(Br)o1", "product": "CC(C)(C)c1c[c]c(Br)o1 + [H]", "bond_dissociation_enthalpy_kj_per_mol": 506}
{"substituent": "cyclopropyl", "molecule": "Brc1ccc(C2CC2)o1", "product": "Brc1[c]cc(C2CC2)o1 + [H]", "bond_dissociation_enthalpy_kj_per_mol": 506}
{"substituent": "nitrosooxy", "molecule": "O=NOc1ccc(Br)o1", "product": "O=NOc1c[c]c(Br)o1 + [H]", "bond_dissociation_enthalpy_kj_per_mol": 506}
{"substituent": "diazomethyl", "molecule": "[N-]=[N+]=Cc1ccc(Br)o1", "product": "[N-]=[N+]=Cc1c[c]c(Br)o1 + [H]", "bond_dissociation_enthalpy_kj_per_mol": 506}
{"substituent": "silyl", "molecule": "[SiH3]c1ccc(Br)o1", "product": "[SiH3]c1c[c]c(Br)o1 + [H]", "bond_dissociation_enthalpy_kj_per_mol": 506}
{"substituent": "bromo", "molecule": "Brc1ccc(Br)o1", "product": "Brc1[c]cc(Br)o1 + [H]", "bond_dissociation_enthalpy_kj_per_mol": 507}
{"substituent": "2-hydroxyethyl", "molecule": "OCCc1ccc(Br)o1", "product": "OCCc1c[c]c(Br)o1 + [H]", "bond_dissociation_enthalpy_kj_per_mol": 507}
{"substituent": "vinyl", "molecule": "C=Cc1ccc(Br)o1", "product": "C=Cc1c[c]c(Br)o1 + [H]", "bond_dissociation_enthalpy_kj_per_mol": 507}
{"substituent": "H", "molecule": "2-bromofuran (Brc1ccco1)", "product": "Brc1[c]cco1 + [H]", "bond_dissociation_enthalpy_kj_per_mol": 507}
{"substituent": "azidocarbonyl", "molecule": "[N-]=[N+]=NC(=O)c1ccc(Br)o1", "product": "[N-]=[N+]=NC(=O)c1c[c]c(Br)o1 + [H]", "bond_dissociation_enthalpy_kj_per_mol": 508}
{"substituent": "carboxy", "molecule": "O=C(O)c1ccc(Br)o1", "product": "O=C(O)c1c[c]c(Br)o1 + [H]", "bond_dissociation_enthalpy_kj_per_mol": 509}
{"substituent": "sulfooxy", "molecule": "O=S(=O)(O)Oc1ccc(Br)o1", "product": "O=S(=O)(O)Oc1c[c]c(Br)o1 + [H]", "bond_dissociation_enthalpy_kj_per_mol": 509}
{"substituent": "nitro", "molecule": "O=[N+]([O-])c1ccc(Br)o1", "product": "O=[N+]([O-])c1c[c]c(Br)o1 + [H]", "bond_dissociation_enthalpy_kj_per_mol": 509}
{"substituent": "trifluoromethyl", "molecule": "FC(F)(F)c1ccc(Br)o1", "product": "FC(F)(F)c1c[c]c(Br)o1 + [H]", "bond_dissociation_enthalpy_kj_per_mol": 509}
{"substituent": "cyano", "molecule": "N#Cc1ccc(Br)o1", "product": "N#Cc1c[c]c(Br)o1 + [H]", "bond_dissociation_enthalpy_kj_per_mol": 510}

Proton affinity

{"substituent": "nitro", "molecule": "Nc1cc([N+](=O)[O-])no1", "product": "Nc1cc([N+](=O)[O-])[nH+]o1", "proton_affinity_kj_per_mol": 838}
{"substituent": "trifluoromethyl", "molecule": "Nc1cc(C(F)(F)F)no1", "product": "Nc1cc(C(F)(F)F)[nH+]o1", "proton_affinity_kj_per_mol": 858}
{"substituent": "methylsulfonyl", "molecule": "CS(=O)(=O)c1cc(N)on1", "product": "CS(=O)(=O)c1cc(N)o[nH+]1", "proton_affinity_kj_per_mol": 867}
{"substituent": "chloro", "molecule": "Nc1cc(Cl)no1", "product": "Nc1cc(Cl)[nH+]o1", "proton_affinity_kj_per_mol": 880}
{"substituent": "carboxy", "molecule": "Nc1cc(C(=O)O)no1", "product": "Nc1cc(C(=O)O)[nH+]o1", "proton_affinity_kj_per_mol": 882}
{"substituent": "H", "molecule": "Nc1ccno1", "product": "Nc1cc[nH+]o1", "proton_affinity_kj_per_mol": 897}
{"substituent": "mercapto", "molecule": "Nc1cc(S)no1", "product": "Nc1cc(S)[nH+]o1", "proton_affinity_kj_per_mol": 899}
{"substituent": "ethynyl", "molecule": "C#Cc1cc(N)on1", "product": "C#Cc1cc(N)o[nH+]1", "proton_affinity_kj_per_mol": 899}
{"substituent": "methoxycarbonyl", "molecule": "COC(=O)c1cc(N)on1", "product": "COC(=O)c1cc(N)o[nH+]1", "proton_affinity_kj_per_mol": 899}
{"substituent": "hydroxy", "molecule": "Nc1cc(O)no1", "product": "Nc1cc(O)[nH+]o1", "proton_affinity_kj_per_mol": 900}
{"substituent": "vinyl", "molecule": "C=Cc1cc(N)on1", "product": "C=Cc1cc(N)o[nH+]1", "proton_affinity_kj_per_mol": 913}
{"substituent": "hydroxymethyl", "molecule": "Nc1cc(CO)no1", "product": "Nc1cc(CO)[nH+]o1", "proton_affinity_kj_per_mol": 923}
{"substituent": "acetoxy", "molecule": "CC(=O)Oc1cc(N)on1", "product": "CC(=O)Oc1cc(N)o[nH+]1", "proton_affinity_kj_per_mol": 924}
{"substituent": "isopropyl", "molecule": "CC(C)c1cc(N)on1", "product": "CC(C)c1cc(N)o[nH+]1", "proton_affinity_kj_per_mol": 926}
{"substituent": "cyclopropyl", "molecule": "Nc1cc(C2CC2)no1", "product": "Nc1cc(C2CC2)[nH+]o1", "proton_affinity_kj_per_mol": 930}
{"substituent": "tert-butyl", "molecule": "CC(C)(C)c1cc(N)on1", "product": "CC(C)(C)c1cc(N)o[nH+]1", "proton_affinity_kj_per_mol": 935}
{"substituent": "benzyl", "molecule": "Nc1cc(Cc2ccccc2)no1", "product": "Nc1cc(Cc2ccccc2)[nH+]o1", "proton_affinity_kj_per_mol": 935}
{"substituent": "amino", "molecule": "Nc1cc(N)on1", "product": "Nc1cc(N)o[nH+]1", "proton_affinity_kj_per_mol": 937}
{"substituent": "acetamido", "molecule": "CC(=O)Nc1cc(N)on1", "product": "CC(=O)Nc1cc(N)o[nH+]1", "proton_affinity_kj_per_mol": 939}
{"substituent": "dimethylamino", "molecule": "CN(C)c1cc(N)on1", "product": "CN(C)c1cc(N)o[nH+]1", "proton_affinity_kj_per_mol": 963}